Conformers of N#CC/C(=N\O)[C@@H]1CO1 (computed, gas phase, atoms numbered as in the SMILES, hydrogens last, from a machine-learned potential, ±0.4 kJ/mol):

| conformer | shape | ΔE (kJ/mol) |
| --- | --- | --- |
| 1 | C2-C3-C4-N5 89°; C4-N5-O6-H12 179°; C3-C4-C7-C8 32° | 0.0 |
| 2 | C2-C3-C4-N5 -126°; C4-N5-O6-H12 179°; C3-C4-C7-C8 143° | 10.8 |